One bond to hydrogen stretched or pressed, calculated positions (Å) and forces (eV/Å, ±0.009). Atoms in the order of the SMILES, hydrogens last

| molecule | bond | relaxed length (Å) | length (Å) | force on H, away from its neighbour (eV/Å) | energy above the relaxed shape (eV) |
| --- | --- | --- | --- | --- | --- |
| CS(=O)(=O)CCCC(=O)N=[N+]=[N-] | C5–H16 | 1.09 | 1.41 | -4.60 | 1.01 |

# CS(=O)(=O)CCCC(=O)N=[N+]=[N-]

atom x y z Fx Fy Fz
C1 0.93 -2.72 -1.29 -0.02 0.00 0.00
S2 -0.04 -1.26 -1.17 0.37 0.12 0.16
O3 -1.31 -1.50 -1.81 -0.05 0.00 0.04
O4 0.77 -0.15 -1.60 -0.06 -0.03 -0.06
C5 -0.32 -1.09 0.58 3.31 0.88 1.54
C6 -1.38 -0.03 0.88 0.34 0.08 0.14
C7 -1.09 1.36 0.33 -0.02 0.01 0.00
C8 0.21 1.93 0.80 -0.02 0.00 0.01
O9 0.90 1.46 1.68 0.04 0.09 0.05
N10 0.53 3.13 0.11 0.00 0.00 0.00
N11 1.62 3.61 0.48 0.01 0.00 -0.01
N12 2.59 4.10 0.75 -0.02 0.00 0.00
H13 0.35 -3.58 -0.96 0.01 0.01 0.00
H14 1.18 -2.82 -2.35 -0.01 0.00 0.01
H15 1.84 -2.60 -0.71 -0.02 0.00 -0.01
H16 0.92 -0.77 1.17 -4.04 -1.08 -1.92
H17 -0.66 -2.07 0.93 0.19 0.00 0.12
H18 -1.47 0.02 1.97 -0.01 0.00 0.00
H19 -2.34 -0.37 0.49 0.00 -0.06 -0.04
H20 -1.08 1.37 -0.76 0.00 0.00 -0.01
H21 -1.88 2.05 0.64 0.01 -0.01 0.00